Bond dissociation enthalpy by substituent (computed, isolated molecules, 298.15 K, machine-learned potential, ±0.02 eV):

substituent,molecule,product,bond dissociation enthalpy (eV)
acetyl,CC(=O)C(O)CCCl,CC(=O)[CH]O + [CH2]CCl,3.130
4-cyanophenyl,N#Cc1ccc(C(O)CCCl)cc1,N#Cc1ccc([CH]O)cc1 + [CH2]CCl,3.211
dimethylphosphino,CP(C)C(O)CCCl,CP(C)[CH]O + [CH2]CCl,3.570
hydroxymethyl,OCC(O)CCCl,O[CH]CO + [CH2]CCl,3.746
carboxymethyl,O=C(O)CC(O)CCCl,O=C(O)C[CH]O + [CH2]CCl,3.760
H,OCCCCl,[CH2]O + [CH2]CCl,3.773
fluoro,OC(F)CCCl,O[CH]F + [CH2]CCl,3.990